Distorted molecules, calculated positions (Å) and forces (kJ/mol/Å, ±0.9). Atoms in the order of the SMILES, hydrogens last

# CP(C)[C@H]1C(=O)N[C@H]1C=O

Energy above the relaxed shape: 794.2 kJ/mol

atom x y z Fx Fy Fz
C1 1.931 -1.429 -0.708 721.5 -709.0 458.1
P2 0.760 -0.450 -1.299 -141.5 593.5 -84.6
C3 1.402 1.256 -0.380 -53.2 -420.0 391.3
C4 -0.459 -0.791 -0.079 -432.0 -323.3 341.7
C5 -0.386 -0.439 1.399 347.6 299.0 800.1
O6 0.537 -0.472 2.524 -507.8 -29.6 -681.3
N7 -1.653 0.379 1.469 527.8 -309.5 193.9
C8 -1.961 -0.108 0.240 643.7 723.7 -508.7
C9 -2.002 1.120 -0.918 110.2 307.2 766.5
O10 -1.787 2.264 -0.375 -88.7 -355.8 -313.9
H11 3.046 -1.330 -1.041 -210.0 45.2 -8.7
H12 1.797 -2.650 -0.977 -6.0 306.5 76.1
H13 2.267 -1.439 0.650 -159.2 15.6 -370.1
H14 0.651 1.941 -0.505 -139.5 193.2 -35.9
H15 2.321 1.458 -0.778 209.6 88.1 -107.3
H16 1.595 1.105 0.988 -69.2 8.9 -419.6
H17 -0.667 -1.971 -0.145 47.9 218.9 17.3
H18 -1.941 0.848 2.332 -51.4 -42.8 -105.9
H19 -2.641 -0.648 -0.052 -719.7 -594.6 -162.1
H20 -2.150 0.900 -1.912 -30.3 -14.9 -246.6

# CC(=O)N[C@H]1C[C@H]1CF

Energy above the relaxed shape: 31.8 kJ/mol

atom x y z Fx Fy Fz
C1 0.340 2.602 1.320 38.4 162.1 117.6
C2 0.198 1.155 1.402 -51.2 -326.3 309.3
O3 -0.134 0.545 2.488 89.6 194.3 -340.5
N4 0.518 0.460 0.272 -123.9 -55.8 229.0
C5 0.524 -0.952 0.269 35.0 -76.4 -31.9
C6 -0.744 -1.730 0.333 -30.1 -8.1 -15.6
C7 0.030 -1.676 -0.962 21.8 13.4 -24.7
C8 -0.521 -0.850 -2.069 35.1 52.1 -1.2
F9 0.524 -0.119 -2.696 -35.7 -43.3 13.3
H10 1.319 2.944 1.731 -55.5 -46.6 -30.6
H11 -0.411 3.059 1.972 7.5 -7.0 -21.0
H12 0.246 2.995 0.330 -7.5 16.7 -61.9
H13 0.851 0.952 -0.483 79.2 98.4 -187.9
H14 1.388 -1.412 0.726 1.2 2.0 19.3
H15 -1.671 -1.170 0.380 16.7 2.6 -6.0
H16 -0.781 -2.665 0.868 19.4 5.5 11.5
H17 0.615 -2.533 -1.310 -28.1 24.3 38.7
H18 -1.216 -0.096 -1.719 -13.8 0.2 14.6
H19 -1.008 -1.461 -2.815 1.9 -8.2 -32.4

# N#C[C@@H]1[C@@H]2C[C@H]12

Energy above the relaxed shape: 336.8 kJ/mol

atom x y z Fx Fy Fz
N1 -1.678 -2.307 0.521 -12.1 5.1 -4.3
C2 -0.906 -1.465 0.697 27.9 -100.1 29.0
C3 0.064 -0.402 0.907 -7.4 -643.3 203.5
C4 -0.140 0.641 0.127 -484.5 1775.3 906.8
C5 -0.099 0.499 -1.167 -87.8 -309.3 -704.1
C6 0.954 0.039 -0.212 630.0 -459.2 -238.3
H7 0.498 -0.402 1.899 -14.5 57.9 -12.1
H8 -0.087 1.908 0.712 -58.0 -350.3 -160.9
H9 -0.840 -0.212 -1.518 30.3 -31.5 -81.7
H10 0.202 1.246 -1.888 -10.5 26.2 49.2
H11 2.020 0.166 -0.211 -13.3 29.1 12.9

# C#C[C@@H]1CC[C@H](SC)CC1

Energy above the relaxed shape: 43.7 kJ/mol

atom x y z Fx Fy Fz
C1 2.346 -0.316 3.380 -56.9 -8.5 -31.2
C2 1.364 -0.174 2.659 267.3 -47.0 175.7
C3 0.281 -0.004 1.749 -37.6 -20.8 -44.8
C4 0.200 -1.134 0.742 29.8 -117.8 -49.0
C5 -0.965 -0.950 -0.218 93.1 -2.2 -37.0
C6 -0.876 0.405 -0.886 -170.4 -17.2 -266.1
S7 0.473 0.557 -2.115 8.3 -23.4 -25.0
C8 -0.156 -0.502 -3.460 41.9 -167.6 179.2
C9 -0.772 1.539 0.055 -84.1 -94.2 239.6
C10 0.402 1.306 1.011 -117.8 223.2 134.7
H11 3.198 -0.506 4.042 -92.7 27.2 -71.0
H12 -0.612 -0.008 2.350 -68.7 11.9 12.7
H13 0.114 -2.125 1.203 -2.2 27.9 28.4
H14 1.138 -1.188 0.174 -13.9 21.9 7.2
H15 -0.991 -1.750 -0.972 8.5 20.5 21.7
H16 -1.880 -1.012 0.328 -81.2 3.0 41.7
H17 -1.809 0.566 -1.520 88.8 -26.3 68.0
H18 -0.227 -1.582 -3.090 16.9 134.3 -57.1
H19 -1.125 -0.195 -3.758 -82.1 41.4 -39.5
H20 0.549 -0.458 -4.266 27.1 7.9 -36.3
H21 -1.742 1.582 0.644 97.7 -13.6 -36.9
H22 -0.716 2.465 -0.425 31.8 129.2 -85.5
H23 1.326 1.359 0.490 84.4 -6.9 -49.1
H24 0.409 2.164 1.764 12.1 -102.6 -80.9